# Computed reaction energies (gas phase, 298.15 K, ±0.8 kcal/mol)

reaction	type	heat of reaction (kcal/mol)	Gibbs energy of reaction (kcal/mol)	log10 K
CC(=O)c1ccc(Cc2ccccc2)o1 + chlorine, ClCl -> O=C(CCl)c1ccc(Cc2ccccc2)o1 + hydrogen chloride, Cl	chlorination of a saturated carbon	-23.9	-23.0	16.9
CC(=O)c1ccc(Cc2ccccc2)o1 + methane, C -> ethane, CC + O=Cc1ccc(Cc2ccccc2)o1	exchange of groups with methane	10.0	9.4	-6.9
CC(=O)c1ccc(Cc2ccccc2)o1 + chlorine, ClCl -> CC(=O)c1ccc(C(Cl)c2ccccc2)o1 + hydrogen chloride, Cl	chlorination of a saturated carbon	-26.4	-25.5	18.7
CC(=O)c1ccc(Cc2ccccc2)o1 + chlorine, ClCl -> CC(=O)c1oc(Cc2ccccc2)cc1Cl + hydrogen chloride, Cl	chlorination of the aromatic ring	-24.9	-24.3	17.8
CC(=O)c1ccc(Cc2ccccc2)o1 + hydrogen cyanide, C#N -> CC(O)(C#N)c1ccc(Cc2ccccc2)o1	addition of hydrogen cyanide to the carbonyl group	-6.4	5.3	-3.9
CC(=O)c1ccc(Cc2ccccc2)o1 + hydroxylamine, NO -> CC(=NO)c1ccc(Cc2ccccc2)o1 + water, O	oxime formation	-10.1	-7.8	5.7
CC(=O)c1ccc(Cc2ccccc2)o1 + methane, C -> CC(=O)c1ccc(C)o1 + toluene, Cc1ccccc1	exchange of groups with methane	2.2	-1.1	0.8
CC(=O)c1ccc(Cc2ccccc2)o1 + nitric acid, O[N+](=O)[O-] -> CC(=O)c1ccc(Cc2cccc([N+](=O)[O-])c2)o1 + water, O	nitration of the aromatic ring with nitric acid	-29.9	-28.2	20.6
CC(=O)c1ccc(S)o1 + chlorine, ClCl -> O=C(CCl)c1ccc(S)o1 + hydrogen chloride, Cl	chlorination of a saturated carbon	-23.7	-22.9	16.8
CC(=O)c1ccc(S)o1 + nitric acid, O[N+](=O)[O-] -> CC(=O)c1oc(S)cc1[N+](=O)[O-] + water, O	nitration of the aromatic ring with nitric acid	-19.8	-18.2	13.3
CC(=O)c1ccc(S)o1 + methanol, CO -> COC(C)(O)c1ccc(S)o1	addition of methanol to the carbonyl group	-4.4	8.3	-6.1
CC(=O)c1ccc(S)o1 + nitric acid, O[N+](=O)[O-] -> CC(=O)c1cc([N+](=O)[O-])c(S)o1 + water, O	nitration of the aromatic ring with nitric acid	-27.5	-25.5	18.7
CC(=O)c1ccc(S)o1 + hydrogen, [H][H] -> CC(O)c1ccc(S)o1	hydrogenation of the C=O bond	-11.7	-2.8	2.0
CC(=O)c1ccc(S)o1 + hydroxylamine, NO -> CC(=NO)c1ccc(S)o1 + water, O	oxime formation	-10.8	-8.7	6.4
CC(=O)c1ccc(S)o1 + methylamine, CN -> CN=C(C)c1ccc(S)o1 + water, O	imine formation with methylamine	0.3	2.5	-1.8
CC(=O)c1ccc(S)o1 + water, O -> CC(O)(O)c1ccc(S)o1	hydration of the carbonyl group	-1.1	10.9	-8.0
CC(C)(C)c1ccc(C(C)(C)C)o1 + methane, C -> isobutane, CC(C)C + Cc1ccc(C(C)(C)C)o1	exchange of groups with methane	4.8	2.1	-1.6
CC(C)(C)c1ccc(C(C)(C)C)o1 + nitric acid, O[N+](=O)[O-] -> CC(C)(C)c1cc([N+](=O)[O-])c(C(C)(C)C)o1 + water, O	nitration of the aromatic ring with nitric acid	-26.6	-25.0	18.3
CC(C)(C)c1ccc(C(C)(C)C)o1 + chlorine, ClCl -> CC(C)(C)c1cc(Cl)c(C(C)(C)C)o1 + hydrogen chloride, Cl	chlorination of the aromatic ring	-25.4	-25.1	18.4
CC(C)(C)c1ccc(C(C)(C)C)o1 + methane, C -> ethane, CC + CC(C)c1ccc(C(C)(C)C)o1	exchange of groups with methane	5.2	3.4	-2.5
CC(C)(C)c1ccc(C(C)(C)C)o1 + chlorine, ClCl -> CC(C)(C)c1ccc(C(C)(C)CCl)o1 + hydrogen chloride, Cl	chlorination of a saturated carbon	-28.5	-28.3	20.8
CC(C)(C)c1ccc(C(F)(F)F)o1 + methane, C -> Cc1ccc(C(C)(C)C)o1 + fluoroform, FC(F)F	exchange of groups with methane	1.6	-0.4	0.3
CC(C)(C)c1ccc(C(F)(F)F)o1 + nitric acid, O[N+](=O)[O-] -> CC(C)(C)c1cc([N+](=O)[O-])c(C(F)(F)F)o1 + water, O	nitration of the aromatic ring with nitric acid	-21.8	-20.1	14.8
CC(C)(C)c1ccc(C(F)(F)F)o1 + chlorine, ClCl -> CC(C)(C)c1oc(C(F)(F)F)cc1Cl + hydrogen chloride, Cl	chlorination of the aromatic ring	-24.1	-23.3	17.1
CC(C)(C)c1ccc(C(F)(F)F)o1 + chlorine, ClCl -> CC(C)(C)c1cc(Cl)c(C(F)(F)F)o1 + hydrogen chloride, Cl	chlorination of the aromatic ring	-24.1	-23.5	17.3
CC(C)(C)c1ccc(C(F)(F)F)o1 + chlorine, ClCl -> CC(C)(CCl)c1ccc(C(F)(F)F)o1 + hydrogen chloride, Cl	chlorination of a saturated carbon	-28.0	-27.2	20.0
CC(C)(C)c1ccc(C(F)(F)F)o1 + nitric acid, O[N+](=O)[O-] -> CC(C)(C)c1oc(C(F)(F)F)cc1[N+](=O)[O-] + water, O	nitration of the aromatic ring with nitric acid	-23.3	-21.3	15.6
CC(C)(C)c1ccc(C(N)=O)o1 + chlorine, ClCl -> CC(C)(C)c1cc(Cl)c(C(N)=O)o1 + hydrogen chloride, Cl	chlorination of the aromatic ring	-24.6	-24.0	17.6
CC(C)(C)c1ccc(C(N)=O)o1 + methane, C -> Cc1ccc(C(C)(C)C)o1 + formamide, NC=O	exchange of groups with methane	8.5	6.3	-4.6
CC(C)(C)c1ccc(C(N)=O)o1 + chlorine, ClCl -> CC(C)(CCl)c1ccc(C(N)=O)o1 + hydrogen chloride, Cl	chlorination of a saturated carbon	-27.9	-27.2	19.9
CC(C)(C)c1ccc(C(N)=O)o1 + water, O -> CC(C)(C)c1ccc(C(=O)O)o1 + ammonia, N	hydrolysis of the C(=O)-N bond	2.8	3.5	-2.6
CC(C)(C)c1ccc(C(N)=O)o1 + nitric acid, O[N+](=O)[O-] -> CC(C)(C)c1cc([N+](=O)[O-])c(C(N)=O)o1 + water, O	nitration of the aromatic ring with nitric acid	-24.4	-22.1	16.2
CC(C)(C)c1ccc(C(N)=O)o1 + chlorine, ClCl -> CC(C)(C)c1oc(C(N)=O)cc1Cl + hydrogen chloride, Cl	chlorination of the aromatic ring	-24.6	-24.0	17.6
CC(C)(C)c1ccc(C(N)=O)o1 + nitric acid, O[N+](=O)[O-] -> CC(C)(C)c1oc(C(N)=O)cc1[N+](=O)[O-] + water, O	nitration of the aromatic ring with nitric acid	-24.0	-21.9	16.1
CC(C)(C)c1ccc(C=O)o1 + water, O -> CC(C)(C)c1ccc(C(O)O)o1	hydration of the carbonyl group	-2.6	8.5	-6.3
CC(C)(C)c1ccc(C=O)o1 + hydrogen cyanide, C#N -> CC(C)(C)c1ccc(C(O)C#N)o1	addition of hydrogen cyanide to the carbonyl group	-8.6	2.2	-1.6
CC(C)(C)c1ccc(C=O)o1 + hydrogen peroxide, OO -> CC(C)(C)c1ccc(C(=O)O)o1 + water, O	oxidation of the C(=O)-H group with hydrogen peroxide	-86.1	-84.6	62.0
CC(C)(C)c1ccc(C=O)o1 + methane, C -> formaldehyde, C=O + Cc1ccc(C(C)(C)C)o1	exchange of groups with methane	10.9	9.4	-6.9
CC(C)(C)c1ccc(C=O)o1 + nitric acid, O[N+](=O)[O-] -> CC(C)(C)c1oc(C=O)cc1[N+](=O)[O-] + water, O	nitration of the aromatic ring with nitric acid	-23.4	-21.4	15.7
CC(C)(C)c1ccc(C=O)o1 + methane, C -> ethane, CC + CC(C)c1ccc(C=O)o1	exchange of groups with methane	5.4	3.8	-2.8
CC(C)(C)c1ccc(C=O)o1 + nitric acid, O[N+](=O)[O-] -> CC(C)(C)c1cc([N+](=O)[O-])c(C=O)o1 + water, O	nitration of the aromatic ring with nitric acid	-24.6	-23.1	16.9
CC(C)(C)c1ccc(C=O)o1 + hydrogen, [H][H] -> CC(C)(C)c1ccc(CO)o1	hydrogenation of the C=O bond	-14.6	-6.3	4.6